Electron affinities of radicals (calculated, gas phase, 298.15 K, ±2 kJ/mol):

radical: anion, electron affinity (kJ/mol)
Oc1cc([S])ccc1F: Oc1cc([S-])ccc1F, 237.3
[O]c1cc(S)ccc1F: [O-]c1cc(S)ccc1F, 258.0